# Vibrations of CO/C(CS)=N\COC(F)(F)F, C5H8F3NO2S, calculated (isolated molecules, harmonic)

Frequencies (harmonic, cm-1): 20, 30, 54, 87, 120, 146, 157, 213, 244, 259, 292, 303, 351, 432, 472, 514, 578, 612, 637, 670, 712, 746, 808, 841, 870, 1003, 1080, 1083, 1099, 1140, 1174, 1180, 1186, 1223, 1246, 1268, 1310, 1333, 1342, 1438, 1474, 1485, 1504, 1514, 1520, 1740, 2702, 3047, 3059, 3098, 3123, 3130, 3166, 3169
Zero-point energy: 88.6 kcal/mol
Entropy at 298.15 K (vibrations below 60 cm^-1 counted as 60): 478.6 J/(mol K)
Rotational constants (GHz): 1.457, 0.373, 0.333